Conformers, calculated (isolated molecules, atoms numbered as in the SMILES, hydrogens last, from a machine-learned potential, ±0.1 kcal/mol):

C=C/C=C(/C=O)c1ccncc1

{"conformer": "1", "shape": "C1-C2-C3-C4 178°; C3-C4-C5-O6 -177°; C3-C4-C7-C8 -51°", "delta_e_kcal_per_mol": 0.00}
{"conformer": "2", "shape": "C1-C2-C3-C4 180°; C3-C4-C5-O6 -1°; C3-C4-C7-C8 -91°", "delta_e_kcal_per_mol": 2.71}
{"conformer": "3", "shape": "C1-C2-C3-C4 33°; C3-C4-C5-O6 176°; C3-C4-C7-C8 -126°", "delta_e_kcal_per_mol": 3.97}
{"conformer": "4", "shape": "C1-C2-C3-C4 33°; C3-C4-C5-O6 0°; C3-C4-C7-C8 57°", "delta_e_kcal_per_mol": 5.70}

C=C/C=C(\CC#N)C(=O)C#CC

{"conformer": "1", "shape": "C1-C2-C3-C4 -179°; C3-C4-C5-C6 -64°; C3-C4-C8-O9 -179°", "delta_e_kcal_per_mol": 0.00}
{"conformer": "2", "shape": "C1-C2-C3-C4 179°; C3-C4-C5-C6 103°; C3-C4-C8-O9 7°", "delta_e_kcal_per_mol": 2.32}
{"conformer": "3", "shape": "C1-C2-C3-C4 179°; C3-C4-C5-C6 101°; C3-C4-C8-O9 6°", "delta_e_kcal_per_mol": 2.35}
{"conformer": "4", "shape": "C1-C2-C3-C4 39°; C3-C4-C5-C6 -94°; C3-C4-C8-O9 -176°", "delta_e_kcal_per_mol": 2.48}
{"conformer": "5", "shape": "C1-C2-C3-C4 -39°; C3-C4-C5-C6 93°; C3-C4-C8-O9 176°", "delta_e_kcal_per_mol": 2.49}